Enthalpies of isomers (computed, isolated molecules, 298.15 K):

C11H10N2O2 (±0.2 kcal/mol):

| isomer | relative enthalpy (kcal/mol) |
| --- | --- |
| N#C[C@@H](O)/C=C\C(=O)c1ccc(N)cc1 | 0.0 |
| N#C[C@@H](O)/C=C/C(=O)c1ccc(N)cc1 | 1.0 |

C6H11NO2 (±0.19 kcal/mol):

| isomer | relative enthalpy (kcal/mol) |
| --- | --- |
| NCCC(=O)/C=C/CO | 0.0 |
| NCCC(=O)/C=C\CO | 0.4 |

C3H3F3N2O4 (±0.5 kcal/mol):

| isomer | relative enthalpy (kcal/mol) |
| --- | --- |
| O=C(O)[C@@H](N[N+](=O)[O-])C(F)(F)F | 0.0 |
| O=[N+]([O-])C/C(=N\O)OC(F)(F)F | 39.4 |

C13H21N5S2 (±0.9 kcal/mol):

| isomer | relative enthalpy (kcal/mol) |
| --- | --- |
| CC(C)(C)c1nsc(/N=N/[C@@H]2CN[C@H]3SCCC[C@@H]23)n1 | 0.0 |
| CS[C@@H]1C[C@@H]2SCCC[C@@H](/C=N/c3cn[nH]n3)[C@H]2CN1 | 8.6 |
| c1nsc(/N=N/[C@@H]2CCNC[C@@H]3CCSCCC[C@H]32)n1 | 20.4 |

C9H11ClSi (±0.2 kcal/mol):

| isomer | relative enthalpy (kcal/mol) |
| --- | --- |
| [SiH3][C@@H]1C[C@H]1c1ccc(Cl)cc1 | 0.0 |
| [SiH3][C@@H]1C[C@@H]1c1ccc(Cl)cc1 | 0.9 |

C11H16ClNS2 (±0.2 kcal/mol):

| isomer | relative enthalpy (kcal/mol) |
| --- | --- |
| C#C[C@@H]1C[C@@H]2CS[C@H](Cl)N[C@H]2CC[C@H]1S | 0.0 |
| C#C[C@@H]1C[C@@H]2CS[C@@H](Cl)N[C@@H]2CC[C@@H]1S | 2.2 |
| C#C[C@@H]1C[C@H]2CS[C@@H](Cl)N[C@@H]2CC[C@H]1S | 2.2 |
| C#C[C@@H]1C[C@@H]2CS[C@H](Cl)N[C@@H]2CC[C@@H]1S | 5.7 |